Enthalpies of isomers, computed (gas phase, 298.15 K, ±0.01 eV)

C11H12O2S:

isomer	relative enthalpy (eV)
O=C(O)C/C(=C\c1cccs1)C1CC1	0.000
O=C(O)C/C(=C/c1cccs1)C1CC1	0.024

C17H22O3:

isomer	relative enthalpy (eV)
O=C(O[C@@]12CCCC[C@H]1COCCC2)c1ccccc1	0.000
O=C(O[C@@]12CCCC[C@@H]1COCCC2)c1ccccc1	0.044

C12H15NO:

isomer	relative enthalpy (eV)
NC[C@@H](C=O)/C=C/Cc1ccccc1	0.000
NC[C@@H](C=O)/C=C\Cc1ccccc1	0.060

C9H12OS:

isomer	relative enthalpy (eV)
C#C[C@@H](C=C)OC/C=C/SC	0.000
C#C[C@@H](C=C)OC/C=C\SC	0.003